Enthalpies of isomers (computed, isolated molecules, 298.15 K, machine-learned potential, ±0.2 kcal/mol)

C10H16O2

| isomer | relative enthalpy (kcal/mol) |
| --- | --- |
| COC[C@H]1C=CCC[C@@H]1C(C)=O | 0.0 |
| COC[C@H]1C=CCC[C@H]1C(C)=O | 0.0 |

C3H6BrNO2S

| isomer | relative enthalpy (kcal/mol) |
| --- | --- |
| C[S@](=O)C/C(Br)=N\O | 2.5 |
| C[S@](=O)C/C(Br)=N/O | 0.0 |